Relaxed molecules: computed positions (Å); atoms in the order of the SMILES, hydrogens last

C=CCC(=O)C(=O)CC

Bonds of each atom but hydrogen, with their lengths:
C1: C2 1.32, H10 1.08, H11 1.09
C2: C1 1.32, C3 1.50, H12 1.08
C3: C2 1.50, C4 1.51, H13 1.09, H14 1.09
C4: C3 1.51, O5 1.20, C6 1.54
O5: C4 1.20
C6: C4 1.54, O7 1.21, C8 1.50
O7: C6 1.21
C8: C6 1.50, C9 1.52, H15 1.09, H16 1.09
C9: C8 1.52, H17 1.09, H18 1.09, H19 1.08

Angles: C1–C2–C3 123°, C2–C3–C4 111°, C3–C4–O5 124°, C3–C4–C6 116°, O5–C4–C6 120°, C4–C6–O7 119°, C4–C6–C8 116°, O7–C6–C8 124°, C6–C8–C9 113°

Positions:
C1 0.04 -1.98 -2.81
C2 0.42 -0.91 -2.13
C3 -0.47 0.28 -1.90
C4 -0.95 0.34 -0.47
O5 -2.09 0.16 -0.14
C6 0.12 0.63 0.60
O7 1.24 0.94 0.25
C8 -0.32 0.52 2.03
C9 0.79 0.85 3.01
H10 0.70 -2.82 -2.95
H11 -0.95 -2.05 -3.26
H12 1.40 -0.86 -1.69
H13 -1.36 0.23 -2.53
H14 0.08 1.20 -2.12
H15 -0.71 -0.49 2.17
H16 -1.18 1.17 2.16
H17 1.64 0.18 2.87
H18 1.15 1.87 2.87
H19 0.44 0.75 4.03

CC(=O)N/C=C\C=C\B(O)O

Bonds of each atom but hydrogen, with their lengths:
C1: C2 1.50, H12 1.09, H13 1.08, H14 1.09
C2: C1 1.50, O3 1.22, N4 1.38
O3: C2 1.22
N4: C2 1.38, C5 1.39, H15 1.01
C5: N4 1.39, C6 1.34, H16 1.08
C6: C5 1.34, C7 1.45, H17 1.08
C7: C6 1.45, C8 1.35, H18 1.09
C8: C7 1.35, B9 1.54, H19 1.09
B9: C8 1.54, O10 1.36, O11 1.38
O10: B9 1.36, H20 0.95
O11: B9 1.38, H21 0.96

Angles: C1–C2–O3 124°, C1–C2–N4 114°, O3–C2–N4 122°, C2–N4–C5 123°, N4–C5–C6 125°, C5–C6–C7 125°, C6–C7–C8 125°, C7–C8–B9 123°, C8–B9–O10 118°, C8–B9–O11 118°, O10–B9–O11 123°

C5=C6 Z: N4 and C7 on the same side
C7=C8 E: C6 and B9 on opposite sides

Positions:
C1 1.62 -2.84 -2.13
C2 1.70 -2.62 -0.65
O3 2.33 -3.33 0.11
N4 1.00 -1.52 -0.20
C5 0.99 -1.13 1.13
C6 0.34 -0.06 1.62
C7 -0.46 0.86 0.84
C8 -1.10 1.94 1.34
B9 -1.94 2.89 0.46
O10 -2.57 3.94 1.06
O11 -2.02 2.63 -0.89
H12 2.05 -3.81 -2.36
H13 2.18 -2.07 -2.65
H14 0.59 -2.81 -2.48
H15 0.50 -0.97 -0.88
H16 1.57 -1.79 1.76
H17 0.42 0.12 2.68
H18 -0.55 0.69 -0.23
H19 -1.03 2.12 2.41
H20 -3.08 4.50 0.48
H21 -2.55 3.25 -1.39

C[S@@](=O)C=C=CC#N

Bonds of each atom but hydrogen, with their lengths:
C1: S2 1.80, H9 1.09, H10 1.09, H11 1.09
S2: C1 1.80, O3 1.48, C4 1.80
O3: S2 1.48
C4: S2 1.80, C5 1.30, H12 1.08
C5: C4 1.30, C6 1.32
C6: C5 1.32, C7 1.42, H13 1.08
C7: C6 1.42, N8 1.16
N8: C7 1.16

Angles: C1–S2–O3 107°, C1–S2–C4 95°, O3–S2–C4 106°, S2–C4–C5 120°, C4–C5–C6 177°, C5–C6–C7 121°, C6–C7–N8 178°

Positions:
C1 0.65 -0.65 -2.08
S2 -0.77 -1.08 -1.06
O3 -0.95 -2.54 -1.17
C4 0.08 -0.79 0.50
C5 -0.31 0.16 1.29
C6 -0.76 1.15 2.04
C7 -0.21 2.46 1.94
N8 0.21 3.54 1.86
H9 0.90 0.40 -1.93
H10 1.48 -1.30 -1.81
H11 0.35 -0.83 -3.11
H12 0.87 -1.49 0.74
H13 -1.54 0.98 2.77